Computed deprotonation enthalpies (isolated molecules, 298.15 K, ±2 kJ/mol):

**COC(O)Cc1cccs1**

| ion formed | atom | deprotonation enthalpy (kJ/mol) |
| --- | --- | --- |
| COC([O-])Cc1cccs1 | O | 1503 |

**O=[N+]([O-])C(CO)OP(=O)(O)O**

| ion formed | atom | deprotonation enthalpy (kJ/mol) |
| --- | --- | --- |
| O=[N+]([O-])C(CO)OP(=O)([O-])O | O | 1309 |